## Geometry, calculated (isolated molecules, Å, at the energy minimum)

29
C12H14O3
C -2.5206 1.6827 0.3911
C -4.2608 3.2196 0.5839
H 1.4712 -0.5445 1.6016
H -2.9831 1.1033 -2.2477
H 2.9098 -2.4142 2.4343
H 4.1477 -0.3191 1.9565
H -1.6895 -0.4837 -3.6513
C 1.8216 -1.3375 0.9479
H 5.1488 -1.7468 1.6787
H -3.6048 3.9841 0.9914
H 1.5920 -2.3375 -0.8668
C 1.2072 -1.5532 -0.2217
C -0.7003 0.0657 0.0381
C 0.0453 -0.8203 -0.7423
O 4.5732 -0.8214 -0.0098
H -5.0084 3.6598 -0.0655
C -0.3357 -1.0091 -2.0742
C -2.1432 0.5640 -1.8381
C 3.0359 -2.0836 1.4006
C 4.2782 -1.2013 1.3212
H -0.4650 0.2314 1.0795
C -1.4163 -0.3241 -2.6181
H 3.7687 -0.4587 -0.3909
H -4.7303 2.6808 1.4025
H 3.1902 -2.9662 0.7789
H 0.2282 -1.6980 -2.6899
C -1.7795 0.7537 -0.5037
O -3.5189 2.3169 -0.2429
O -2.2616 1.8573 1.5567
SMILES: COC(=O)c1cccc(/C=C/CCO)c1

29
C12H14O3
C -2.3480 0.6141 -0.7058
H 0.3466 1.1177 0.0182
H -2.5363 1.6711 -0.4988
H 0.9879 -2.2978 -2.4790
H 2.6675 -3.1501 -0.8851
C -1.6804 0.4619 -2.0379
H -4.1948 0.0259 0.2415
H 2.8150 2.5805 3.2758
H 3.1707 -1.8598 1.1899
C 1.7774 -0.3098 0.7250
C 1.7594 2.3228 3.2729
C 0.5150 -0.5521 -1.3260
C 2.1348 0.4352 1.9612
H 1.1454 3.2147 3.2276
C -0.4820 -0.0774 -2.3022
H 1.5324 1.7436 4.1640
C 0.8258 0.1696 -0.1725
H -2.9025 -1.6769 -1.5668
C -3.6801 -0.1256 -0.7047
C 2.4374 -1.5114 0.4775
H -4.3213 0.2627 -1.5040
O 1.4347 1.5731 2.0977
H -1.7282 0.2194 0.0973
C 1.2051 -1.7423 -1.5757
O -3.5091 -1.5250 -0.8372
O 2.9607 0.0686 2.7604
C 2.1513 -2.2235 -0.6791
H -2.2805 0.7668 -2.8905
H -0.2041 -0.1961 -3.3439
SMILES: COC(=O)c1cccc(/C=C\CCO)c1

32
C10H13F3N2O3S
C 0.5264 -0.0809 -0.1468
C -1.4804 -2.2300 1.1391
H -0.4550 -2.4841 1.4017
O -1.5786 -2.4364 -0.2585
C 2.0173 1.8588 -0.8636
H -2.8767 -2.5178 -1.8013
C -1.3190 0.3947 1.2429
H -0.0297 -0.9459 -0.5081
O -0.3829 0.8692 0.4355
C 1.2162 0.6342 -1.3024
C 0.2373 0.9943 -2.4062
O -1.9871 1.3333 1.8923
H -3.3317 -1.3511 -0.5413
F -0.5743 -0.0310 -2.6970
H 1.8878 -0.1003 -1.7507
H -3.5435 -3.0929 -0.2537
F -0.5346 2.0403 -2.1112
H 2.4497 2.3277 -1.7470
C -2.9100 -2.3407 -0.7309
H -2.1518 -2.9036 1.6790
H 3.8331 0.8112 -0.3555
S 1.7106 -0.6985 1.0581
H 1.3410 2.5833 -0.4088
H 1.9056 1.5300 1.9076
H 3.3863 0.5857 2.0715
N -2.9807 0.6336 2.6763
C 3.1247 1.4933 0.1189
C -1.8179 -0.8394 1.5648
C 2.5837 0.8540 1.3867
N -2.8413 -0.5898 2.4490
F 0.9025 1.3014 -3.5289
H 3.6730 2.3975 0.3887
SMILES: COCc1nnoc1O[C@@H]1SCCC[C@@H]1C(F)(F)F

14
C3H6ClNO2S
S -0.9249 -1.2002 -0.4455
H -1.1119 0.8288 0.8268
O 2.3482 -1.7864 -0.0005
H 0.7418 1.3160 -0.7781
H -0.3955 1.1643 -2.1343
C -1.2179 0.5761 -0.2266
O 1.8517 0.0911 0.9758
N 1.5936 -1.0456 0.6022
H -0.1020 -1.0740 1.8148
H -2.2535 0.7451 -0.5155
C 0.2100 -1.5461 0.8890
C -0.2939 1.4161 -1.0833
H 0.2847 -2.6244 0.9819
Cl -0.7305 3.1391 -0.9067
SMILES: O=[N+]([O-])CSCCCl

28
C7H14O3S4
H -0.0101 3.2024 1.9880
C 0.0096 0.0943 -0.1776
C -1.1362 0.5882 -1.1220
H -0.8207 1.5661 -1.4968
H -3.0237 -0.2839 0.0181
H 0.4724 2.9988 0.2833
H -0.3919 -0.5859 -2.7989
C -1.3379 -0.3416 -2.3187
H 3.7043 -0.2460 -0.9377
H 3.0529 0.1370 0.6743
S -2.7573 0.9639 -0.3802
H -1.8321 -1.2599 -2.0077
H -1.2638 2.8262 0.7668
C -0.2278 2.6873 1.0543
C 2.8485 -0.3508 -0.2720
O -1.3444 -1.7509 0.6931
S 0.0750 0.9906 1.4267
H -0.0892 -1.9063 -0.8693
S 2.5826 -2.1103 -0.0431
H 1.2167 -1.5282 1.8564
H 0.7830 -3.0690 1.1054
H -1.9829 0.1569 -3.0380
C -0.0994 -1.4261 0.1078
S 1.5117 0.5162 -1.1262
O -0.9804 0.4808 2.2659
O 1.4159 0.9141 1.9366
H -1.4263 -1.2316 1.5055
C 1.0516 -2.0326 0.9061
SMILES: C[C@@H](S)[C@]1(S(C)(=O)=O)SCSC[C@H]1O

46
C21H22N2O
O -3.4873 -0.9638 4.2900
H 2.6395 0.3905 1.7063
H 1.2332 2.4495 1.4341
C 1.4144 -0.9546 -4.5900
H 1.5436 -1.6367 2.6696
H -3.5815 -1.5364 2.3658
H 1.4585 -3.9272 -2.1970
H 1.6771 0.7871 3.1197
C 0.9660 -0.9390 2.0627
C -3.2920 -0.7774 3.1115
H 1.4852 -0.1127 -6.5600
C -1.3379 0.0956 1.7718
H 0.9805 -1.3342 1.0431
H 1.6016 -4.2081 -4.6625
C 0.8173 1.4528 1.2596
H 1.3023 2.2336 -5.7580
H -0.0984 1.8871 3.7341
C -0.4655 -0.8667 2.5845
N -1.6843 -0.5425 0.5056
C -2.2386 1.5185 3.5610
C 1.4403 -3.0571 -2.8369
C -0.9117 2.1232 3.0482
C 1.3178 -0.6904 -3.2015
C 1.2002 1.6843 -3.6776
C -0.6639 1.4828 1.6770
H 1.1146 2.7046 -3.3325
H -0.9534 3.2087 2.9711
C -2.6325 0.4478 2.5413
N 1.5150 -2.2182 -5.0938
H -1.2179 2.0516 0.9228
H -0.8456 -0.7802 -0.0099
H 1.2843 -1.6231 -1.2535
C 1.3057 1.4118 -5.0562
C 1.2038 0.6610 -2.7522
C 1.6195 0.4357 2.0876
C 1.0834 0.9420 -1.3557
C 0.9608 1.1716 -0.1730
C 1.5231 -3.2143 -4.2386
H -2.1828 0.1169 -0.0820
C 1.3394 -1.7943 -2.3201
H -0.4440 -0.5393 3.6274
H -3.3273 0.8555 1.7974
H -0.9303 -1.8537 2.5695
C 1.4082 0.1220 -5.5083
H -2.1217 1.0648 4.5433
H -3.0186 2.2710 3.6539
SMILES: N[C@@]12CCC[C@@H](C#Cc3cccc4ncccc34)[C@@H]1CC[C@@H]2C=O